Conformers, computed (gas phase, atoms numbered as in the SMILES, hydrogens last, ±0.004 eV)

**CC[C@@H]1CCCCC1=O**

| conformer | shape | ΔE (eV) |
| --- | --- | --- |
| 1 | C1-C2-C3-C4 -166° | 0.000 |
| 2 | C1-C2-C3-C4 54° | 0.035 |
| 3 | C1-C2-C3-C4 -176° | 0.054 |
| 4 | C1-C2-C3-C4 57° | 0.173 |
| 5 | C1-C2-C3-C4 -69° | 0.176 |

**C=C/C=C/c1ccc(C)cc1**

| conformer | shape | ΔE (eV) |
| --- | --- | --- |
| 1 | C1-C2-C3-C4 -180°; C3-C4-C5-C6 1° | 0.000 |
| 2 | C1-C2-C3-C4 30°; C3-C4-C5-C6 -166° | 0.138 |

**C#C[C@@H]1O[C@H]1CC(=O)O**

| conformer | shape | ΔE (eV) |
| --- | --- | --- |
| 1 | O4-C5-C6-C7 165°; C5-C6-C7-O8 2°; C6-C7-O9-H15 -180° | 0.000 |
| 2 | O4-C5-C6-C7 -85°; C5-C6-C7-O8 -18°; C6-C7-O9-H15 178° | 0.002 |
| 3 | O4-C5-C6-C7 -76°; C5-C6-C7-O8 139°; C6-C7-O9-H15 -180° | 0.024 |
| 4 | O4-C5-C6-C7 158°; C5-C6-C7-O8 102°; C6-C7-O9-H15 178° | 0.026 |
| 5 | O4-C5-C6-C7 26°; C5-C6-C7-O8 -112°; C6-C7-O9-H15 -179° | 0.065 |

**N=C(CCCl)C1CCC1**

| conformer | shape | ΔE (eV) |
| --- | --- | --- |
| 1 | N1-C2-C3-C4 -2°; C2-C3-C4-Cl5 -180°; N1-C2-C6-C7 -117° | 0.000 |
| 2 | N1-C2-C3-C4 65°; C2-C3-C4-Cl5 65°; N1-C2-C6-C7 9° | 0.037 |
| 3 | N1-C2-C3-C4 -6°; C2-C3-C4-Cl5 -180°; N1-C2-C6-C7 -3° | 0.051 |
| 4 | N1-C2-C3-C4 135°; C2-C3-C4-Cl5 -59°; N1-C2-C6-C7 15° | 0.064 |
| 5 | N1-C2-C3-C4 108°; C2-C3-C4-Cl5 178°; N1-C2-C6-C7 16° | 0.079 |